Calculated positions (Å), relaxed molecules. Atoms in the order of the SMILES, hydrogens last

**N#CC(=C=O)CCN**

14
N#CC(=C=O)CCN
N -0.487 -1.543 2.710
C -0.165 -0.656 2.035
C 0.171 0.409 1.157
C 1.304 1.063 1.378
O 2.278 1.658 1.553
C -0.700 0.742 -0.038
C -0.657 -0.358 -1.090
N 0.701 -0.495 -1.605
H -0.350 1.672 -0.482
H -1.722 0.892 0.310
H -1.307 -0.068 -1.915
H -1.063 -1.281 -0.661
H 1.288 -0.957 -0.922
H 0.709 -1.077 -2.430

Bonds of each atom but hydrogen, with their lengths:
N1: C2 1.160
C2: N1 1.160, C3 1.421
C3: C2 1.421, C4 1.327, C6 1.516
C4: C3 1.327, O5 1.155
O5: C4 1.155
C6: C3 1.516, C7 1.523, H9 1.088, H10 1.090
C7: C6 1.523, N8 1.459, H11 1.090, H12 1.096
N8: C7 1.459, H13 1.012, H14 1.010

**C=CCN[C@H](C(=O)O)[C@@H]1CO1**

22
C=CCN[C@H](C(=O)O)[C@@H]1CO1
C -1.135 2.404 -0.334
C 0.011 2.331 -1.008
C 0.730 1.062 -1.377
N 0.189 -0.169 -0.808
C 0.431 -0.294 0.621
C 1.734 -1.057 0.880
O 2.255 -1.098 1.960
O 2.200 -1.703 -0.191
C -0.670 -1.078 1.304
C -1.346 -2.194 0.650
O -1.984 -0.909 0.776
H -1.593 3.360 -0.129
H -1.648 1.525 0.031
H 0.486 3.244 -1.352
H 1.779 1.139 -1.078
H 0.738 0.963 -2.464
H -0.810 -0.216 -0.976
H 0.521 0.675 1.118
H 1.573 -1.471 -0.906
H -0.607 -1.074 2.384
H -1.782 -2.975 1.258
H -1.073 -2.466 -0.361

Bonds of each atom but hydrogen, with their lengths:
C1: C2 1.332, H12 1.080, H13 1.081
C2: C1 1.332, C3 1.504, H14 1.085
C3: C2 1.504, N4 1.460, H15 1.093, H16 1.092
N4: C3 1.460, C5 1.455, H17 1.014
C5: N4 1.455, C6 1.532, C9 1.514, H18 1.093
C6: C5 1.532, O7 1.200, O8 1.335
O7: C6 1.200
O8: C6 1.335, H19 0.979
C9: C5 1.514, C10 1.460, O11 1.426, H20 1.082
C10: C9 1.460, O11 1.440, H21 1.082, H22 1.082
O11: C9 1.426, C10 1.440

C5 [C@H]: H18, C6, C9 anticlockwise seen from N4

**CN(C)[C@H]1O[C@@H]1c1ccncc1**

24
CN(C)[C@H]1O[C@@H]1c1ccncc1
C 0.418 -1.800 2.328
N -0.684 -0.925 1.964
C -1.235 -0.250 3.133
C -0.413 -0.002 0.938
O 0.792 0.806 0.985
C 0.634 -0.149 -0.073
C 0.449 0.397 -1.440
C 0.567 -0.423 -2.557
C 0.356 0.125 -3.816
N 0.052 1.408 -4.028
C -0.046 2.187 -2.947
C 0.140 1.738 -1.646
H 1.305 -1.247 2.658
H 0.685 -2.439 1.489
H 0.089 -2.443 3.141
H -2.064 0.385 2.829
H -0.488 0.371 3.643
H -1.609 -0.993 3.834
H -1.285 0.581 0.663
H 1.302 -1.000 -0.007
H 0.816 -1.471 -2.455
H 0.437 -0.496 -4.699
H -0.283 3.226 -3.133
H 0.066 2.414 -0.806

Bonds of each atom but hydrogen, with their lengths:
C1: N2 1.453, H13 1.096, H14 1.088, H15 1.088
N2: C1 1.453, C3 1.458, C4 1.406
C3: N2 1.458, H16 1.088, H17 1.097, H18 1.088
C4: N2 1.406, O5 1.452, C6 1.463, H19 1.084
O5: C4 1.452, C6 1.434
C6: C4 1.463, O5 1.434, C7 1.484, H20 1.084
C7: C6 1.484, C8 1.391, C12 1.391
C8: C7 1.391, C9 1.389, H21 1.082
C9: C8 1.389, N10 1.335, H22 1.083
N10: C9 1.335, C11 1.336
C11: N10 1.336, C12 1.389, H23 1.082
C12: C7 1.391, C11 1.389, H24 1.081

**CCOC(=O)OC[S@](C)=O**

20
CCOC(=O)OC[S@](C)=O
C -0.921 -1.786 -2.494
C -1.238 -0.313 -2.574
O -1.254 0.286 -1.260
C -0.062 0.612 -0.786
O 0.998 0.486 -1.334
O -0.247 1.134 0.445
C 0.942 1.499 1.119
S 1.636 0.086 2.039
C 0.256 -0.069 3.175
O 2.768 0.662 2.802
H -1.638 -2.299 -1.857
H 0.082 -1.942 -2.104
H -0.972 -2.222 -3.491
H -0.519 0.219 -3.190
H -2.242 -0.138 -2.951
H 1.717 1.824 0.431
H 0.692 2.275 1.838
H 0.194 0.845 3.763
H 0.466 -0.917 3.821
H -0.657 -0.240 2.608

Bonds of each atom but hydrogen, with their lengths:
C1: C2 1.509, H11 1.088, H12 1.087, H13 1.089
C2: C1 1.509, O3 1.444, H14 1.086, H15 1.087
O3: C2 1.444, C4 1.324
C4: O3 1.324, O5 1.200, O6 1.350
O5: C4 1.200
O6: C4 1.350, C7 1.415
C7: O6 1.415, S8 1.823, H16 1.086, H17 1.087
S8: C7 1.823, C9 1.794, O10 1.482
C9: S8 1.794, H18 1.089, H19 1.087, H20 1.088
O10: S8 1.482